## Reaction thermochemistry (calculated, gas phase, 298.15 K, ±0.7 kcal/mol)

reaction	reaction enthalpy (kcal/mol)	Gibbs energy of reaction (kcal/mol)
CCCS(=O)(=O)NCOC + ClCl (chlorine) = CCCS(=O)(=O)NCOCCl + Cl (hydrogen chloride)	-31.9	-30.8
NCC1CCN(CN)CC1 + C (methane) = CC1CCN(CN)CC1 + CN (methylamine)	4.0	2.1
COc1nsnc1Cl + ClCl (chlorine) = ClCOc1nsnc1Cl + Cl (hydrogen chloride)	-27.9	-27.2
C=CCc1ccc(CCl)cc1 + O (water) = C=CCc1ccc(CO)cc1 + Cl (hydrogen chloride)	6.2	6.5
CC(=O)Oc1ccc(C=O)cn1 + C (methane) = C=O (formaldehyde) + CC(=O)Oc1ccc(C)cn1	11.3	9.4
CS(=O)(=O)c1ccccc1C(=O)O + CO (methanol) = COC(=O)c1ccccc1S(C)(=O)=O + O (water)	-5.9	-4.6
C=C(C)[Si](C)(C)C + Br (hydrogen bromide) = CC(CBr)[Si](C)(C)C	-16.7	-6.0
CP(C)C12CCNCC1C2 + ClCl (chlorine) = CP(CCl)C12CCNCC1C2 + Cl (hydrogen chloride)	-26.4	-25.7
CC#CC1CCC=CC1c1ccc(N)cc1 + Br (hydrogen bromide) = CC#CC1CCC(Br)CC1c1ccc(N)cc1	-18.1	-6.9
CCc1cscc1S + O[N+](=O)[O-] (nitric acid) = CCc1csc([N+](=O)[O-])c1S + O (water)	-28.5	-26.3
C1=CCC(C2CO2)CC1 + ClCl (chlorine) = ClC1C=CCC(C2CO2)C1 + Cl (hydrogen chloride)	-31.1	-30.6
Clc1cccc(OCCc2ccccc2)c1 + O[N+](=O)[O-] (nitric acid) = O=[N+]([O-])c1cccc(CCOc2cccc(Cl)c2)c1 + O (water)	-30.4	-28.3